Calculated vibrations (gas phase, harmonic):

CC(=O)NC(C)=O, C4H7NO2

Harmonic vibrations (cm^-1): 57, 82, 118, 193, 216, 352, 408, 542, 555, 603, 651, 686, 832, 975, 1019, 1050, 1063, 1068, 1238, 1307, 1401, 1418, 1459, 1474, 1481, 1494, 1510, 1777, 1797, 3053, 3071, 3126, 3148, 3178, 3180, 3603
Zero-point energy: 294 kJ/mol
Entropy at 298.15 K (vibrations below 60 cm^-1 counted as 60): 368.5 J/(mol K)
Rotational constants (GHz): 5.311, 1.838, 1.388

CC(=O)NCC(=O)[C@@H]1CO1, C6H9NO3

Harmonic vibrations (cm^-1): 30, 46, 61, 89, 108, 197, 248, 291, 331, 429, 470, 491, 527, 612, 619, 677, 826, 861, 885, 896, 952, 1009, 1053, 1063, 1094, 1140, 1166, 1172, 1231, 1256, 1270, 1303, 1389, 1405, 1411, 1456, 1481, 1494, 1533, 1546, 1744, 1780, 3061, 3080, 3118, 3147, 3151, 3154, 3173, 3225, 3657
Zero-point energy: 397 kJ/mol
Entropy at 298.15 K (vibrations below 60 cm^-1 counted as 60): 430.7 J/(mol K)
Rotational constants (GHz): 2.612, 0.839, 0.759